Computed reaction enthalpies from bond strengths (gas phase, 298.15 K, bond dissociation enthalpies in kcal/mol, ±0.5 kcal/mol):

CC(C)c1cocn1 + BrBr → Brc1cocn1 + CC(C)Br; broken C-C in CC(C)c1cocn1 109.5, Br-Br in BrBr 46.0; formed C-Br in Brc1cocn1 85.1, C-Br in CC(C)Br 71.2; ΔH 155.5 - 156.3 = -0.8 kcal/mol

CC(C)c1nc(C(=O)O)co1 + [H][H] → C + CCc1nc(C(=O)O)co1; broken C-C in CC(C)c1nc(C(=O)O)co1 76.8, H-H in [H][H] 104.1; formed C-H in C 104.7, C-H in CCc1nc(C(=O)O)co1 87.4; ΔH 180.9 - 192.1 = -11.2 kcal/mol